Calculated conformers (isolated molecules, atoms numbered as in the SMILES, hydrogens last, ±0.004 eV)

**O=C=C(CC1CCC1)C1CCC1**

conformer: shape | ΔE (eV)
1: C2-C3-C4-C5 -113°; C3-C4-C5-C6 173°; C2-C3-C9-C10 -114° | 0.000
2: C2-C3-C4-C5 -6°; C3-C4-C5-C6 -69°; C2-C3-C9-C10 -130° | 0.002
3: C2-C3-C4-C5 -112°; C3-C4-C5-C6 -71°; C2-C3-C9-C10 -8° | 0.011
4: C2-C3-C4-C5 6°; C3-C4-C5-C6 72°; C2-C3-C9-C10 131° | 0.035

**O=C=C(CC1CCC1)c1ccc(Cl)cc1**

1: C2-C3-C4-C5 1°; C3-C4-C5-C6 71°; C2-C3-C9-C10 -179° | 0.000
2: C2-C3-C4-C5 -107°; C3-C4-C5-C6 69°; C2-C3-C9-C10 -170° | 0.001
3: C2-C3-C4-C5 105°; C3-C4-C5-C6 -69°; C2-C3-C9-C10 173° | 0.002
4: C2-C3-C4-C5 -107°; C3-C4-C5-C6 74°; C2-C3-C9-C10 6° | 0.028
5: C2-C3-C4-C5 -93°; C3-C4-C5-C6 -43°; C2-C3-C9-C10 176° | 0.036

**O=C=C(C[C@H]1CO1)C(=O)O**

1: C2-C3-C4-C5 -65°; C3-C4-C5-C6 -27°; C2-C3-C8-O9 178°; C3-C8-O10-H16 -180° | 0.000
2: C2-C3-C4-C5 96°; C3-C4-C5-C6 -144°; C2-C3-C8-O9 -177°; C3-C8-O10-H16 -180° | 0.028
3: C2-C3-C4-C5 -104°; C3-C4-C5-C6 95°; C2-C3-C8-O9 179°; C3-C8-O10-H16 -180° | 0.063
4: C2-C3-C4-C5 96°; C3-C4-C5-C6 -143°; C2-C3-C8-O9 2°; C3-C8-O10-H16 -180° | 0.111
5: C2-C3-C4-C5 -76°; C3-C4-C5-C6 -138°; C2-C3-C8-O9 -176°; C3-C8-O10-H16 -179° | 0.132

**O=C=C(C[C@H]1CO1)C1CCC1**

1: C2-C3-C4-C5 -118°; C3-C4-C5-C6 -146°; C2-C3-C8-C9 -113° | 0.000
2: C2-C3-C4-C5 -121°; C3-C4-C5-C6 -150°; C2-C3-C8-C9 -8° | 0.001
3: C2-C3-C4-C5 -75°; C3-C4-C5-C6 -18°; C2-C3-C8-C9 130° | 0.027
4: C2-C3-C4-C5 -86°; C3-C4-C5-C6 -13°; C2-C3-C8-C9 -109° | 0.044